**Bond lengths and angles of C#Cc1cc(C2CC2)on1, calculated (gas phase, atoms numbered as in the SMILES, hydrogens last)**

{"bond": "C1#C2", "length_angstrom": 1.205}
{"bond": "C2-C3", "length_angstrom": 1.424}
{"bond": "C3:C4", "length_angstrom": 1.423}
{"bond": "C4:C5", "length_angstrom": 1.357}
{"bond": "C5-C6", "length_angstrom": 1.464}
{"bond": "C6-C7", "length_angstrom": 1.513}
{"bond": "C7-C8", "length_angstrom": 1.497}
{"bond": "C5:O9", "length_angstrom": 1.348}
{"bond": "O9:N10", "length_angstrom": 1.387}
{"bond": "N10:C3", "length_angstrom": 1.316}
{"bond": "C8-C6", "length_angstrom": 1.501}

{"angle": "C1-C2-C3", "value_degrees": 178.1}
{"angle": "C2-C3-C4", "value_degrees": 127.6}
{"angle": "C2-C3-N10", "value_degrees": 120.5}
{"angle": "C4-C3-N10", "value_degrees": 111.9}
{"angle": "C3-C4-C5", "value_degrees": 103.6}
{"angle": "C4-C5-C6", "value_degrees": 134.2}
{"angle": "C4-C5-O9", "value_degrees": 109.6}
{"angle": "C6-C5-O9", "value_degrees": 116.2}
{"angle": "C5-C6-C7", "value_degrees": 118.7}
{"angle": "C5-C6-C8", "value_degrees": 119.3}
{"angle": "C7-C6-C8", "value_degrees": 59.6}
{"angle": "C6-C7-C8", "value_degrees": 59.8}
{"angle": "C7-C8-C6", "value_degrees": 60.6}
{"angle": "C5-O9-N10", "value_degrees": 109.7}